**Computed geometry and vibrations (gas phase, Å, at the energy minimum)**

C=CC/C(=N/C)OC, C6H11NO

Vibrational wavenumbers, cm⁻¹: 65, 96, 115, 136, 149, 217, 236, 278, 349, 452, 482, 562, 612, 730, 808, 931, 938, 946, 1018, 1059, 1084, 1103, 1110, 1172, 1182, 1196, 1234, 1294, 1327, 1378, 1440, 1456, 1477, 1485, 1494, 1510, 1514, 1519, 1692, 1740, 3024, 3039, 3052, 3086, 3107, 3119, 3134, 3146, 3156, 3159, 3241
Zero-point energy: 430 kJ/mol
Entropy at 298.15 K (vibrations below 60 cm^-1 counted as 60): 400.0 J/(mol K)
Rotational constants (GHz): 2.687, 1.623, 1.284

19
C=CC/C(=N/C)OC C6H11NO
C -0.8777 2.1145 -0.3964
C -1.6647 1.0660 -0.6278
C -1.2014 -0.3624 -0.7256
C 0.2412 -0.5555 -0.3581
N 1.1161 -0.6996 -1.2613
C 2.4979 -0.8392 -0.8254
O 0.6058 -0.5140 0.9556
C -0.4039 -0.5482 1.9565
H 0.1878 2.0012 -0.2451
H -1.2829 3.1150 -0.3646
H -2.7255 1.2233 -0.7850
H -1.3045 -0.7054 -1.7537
H -1.8478 -0.9947 -0.1133
H 3.1314 -0.9382 -1.7017
H 2.6278 -1.7184 -0.1924
H 2.8246 0.0278 -0.2485
H 0.1174 -0.4401 2.9020
H -0.9303 -1.5024 1.9473
H -1.1113 0.2703 1.8378

O=C(O)[C@H]1CCC[C@@H]1Cl, C6H9ClO2

Vibrational wavenumbers, cm⁻¹: 22, 50, 159, 175, 209, 292, 345, 424, 569, 613, 637, 706, 742, 782, 798, 854, 914, 931, 952, 977, 1060, 1082, 1092, 1161, 1174, 1223, 1233, 1246, 1272, 1308, 1315, 1336, 1352, 1363, 1412, 1490, 1499, 1520, 1806, 3062, 3075, 3082, 3103, 3116, 3129, 3137, 3152, 3769
Zero-point energy: 387 kJ/mol
Entropy at 298.15 K (vibrations below 60 cm^-1 counted as 60): 390.9 J/(mol K)
Rotational constants (GHz): 2.238, 0.958, 0.885

18
O=C(O)[C@H]1CCC[C@@H]1Cl C6H9ClO2
O -1.6893 1.0670 -1.4170
C -1.6752 0.0906 -0.7121
O -2.4979 -0.9582 -0.9128
C -0.7669 -0.1454 0.4668
C 0.2900 -1.2388 0.1426
C 1.6292 -0.4944 -0.0525
C 1.2604 0.9886 -0.1333
C 0.0456 1.1104 0.7690
Cl 0.5537 1.0636 2.4940
H -3.0309 -0.7409 -1.6882
H -1.3946 -0.4362 1.3066
H 0.3504 -1.9514 0.9609
H 0.0004 -1.7959 -0.7462
H 2.2778 -0.6658 0.8042
H 2.1584 -0.8321 -0.9406
H 0.9387 1.2535 -1.1418
H 2.0660 1.6567 0.1605
H -0.5157 2.0287 0.6399